Calculated reaction enthalpies from bond strengths (isolated molecules, 298.15 K, bond dissociation enthalpies in kcal/mol, from a machine-learned potential, ±0.6 kcal/mol)

COC(=O)CNC(=O)CCc1ccccc1 + O -> COC(=O)O + CNC(=O)CCc1ccccc1
Broken: C-C in COC(=O)CNC(=O)CCc1ccccc1 86.2, O-H in O 118.6
Formed: C-O in COC(=O)O 111.9, C-H in CNC(=O)CCc1ccccc1 93.9
ΔH = 204.8 - 205.8 = -1.0 kcal/mol